**Computed tautomers (gas phase, 298.15 K, from a machine-learned potential, ±2 kJ/mol)**

tautomer A	tautomer B	ΔH (A to B) (kJ/mol)	ΔG (A to B) (kJ/mol)
CC(=O)C=CC#N	C=C(O)C=CC#N	31.5	35.1
NC1CC(=O)N(CO)C1	NC1C=C(O)N(CO)C1	109.8	112.3
CC(=O)CC=CC=COC(F)(F)F	C=C(O)C=CCC=COC(F)(F)F	53.7	57.4
CC(=O)CC=CC=COC(F)(F)F	C=C(O)CC=CC=COC(F)(F)F	51.1	53.1
CC(=O)CC=CC=COC(F)(F)F	CC(=O)C=CCC=COC(F)(F)F	11.2	13.7
CC(=O)CC=CC=COC(F)(F)F	CC(O)=CC=CC=COC(F)(F)F	23.6	24.9
COC(=O)CC(=O)N(C)CC(F)(F)F	COC(=O)C=C(O)N(C)CC(F)(F)F	19.0	24.6
COC(=O)CC(=O)N(C)CC(F)(F)F	COC(O)=CC(=O)N(C)CC(F)(F)F	30.1	35.2